# Effects of one substituent, calculated (gas phase, 298.15 K, from a machine-learned potential, ±0.02 eV)

## Bond dissociation enthalpy

substituent	molecule	product	bond dissociation enthalpy (eV)
dimethylamino	CN(C)c1ccccc1Cc1ccccc1	CN(C)c1ccc[c]c1Cc1ccccc1 + [H]	4.860
isopropyl	CC(C)c1ccccc1Cc1ccccc1	CC(C)c1ccc[c]c1Cc1ccccc1 + [H]	4.862
mercapto	Sc1ccccc1Cc1ccccc1	Sc1ccc[c]c1Cc1ccccc1 + [H]	4.871
acetamido	CC(=O)Nc1ccccc1Cc1ccccc1	CC(=O)Nc1ccc[c]c1Cc1ccccc1 + [H]	4.877
H	benzylbenzene, c1ccc(Cc2ccccc2)cc1	[c]1ccccc1Cc1ccccc1 + [H]	4.881
acetyl	CC(=O)c1ccccc1Cc1ccccc1	CC(=O)c1ccc[c]c1Cc1ccccc1 + [H]	4.881
bromo	Brc1ccccc1Cc1ccccc1	Brc1ccc[c]c1Cc1ccccc1 + [H]	4.883
methylsulfonyl	CS(=O)(=O)c1ccccc1Cc1ccccc1	CS(=O)(=O)c1ccc[c]c1Cc1ccccc1 + [H]	4.885
carbamoyl	NC(=O)c1ccccc1Cc1ccccc1	NC(=O)c1ccc[c]c1Cc1ccccc1 + [H]	4.886
fluoro	Fc1ccccc1Cc1ccccc1	Fc1ccc[c]c1Cc1ccccc1 + [H]	4.889
ethynyl	C#Cc1ccccc1Cc1ccccc1	C#Cc1ccc[c]c1Cc1ccccc1 + [H]	4.894
trifluoromethyl	FC(F)(F)c1ccccc1Cc1ccccc1	FC(F)(F)c1ccc[c]c1Cc1ccccc1 + [H]	4.907

## Deprotonation enthalpy

substituent,molecule,product,deprotonation enthalpy (eV)
carboxy,O=C(O)CC(=O)Nc1ccccc1,O=C(O)CC(=O)[N-]c1ccccc1,14.321
cyano,N#CCC(=O)Nc1ccccc1,N#CCC(=O)[N-]c1ccccc1,14.654
hydroxy,O=C(CO)Nc1ccccc1,O=C(CO)[N-]c1ccccc1,14.727
methylthio,CSCC(=O)Nc1ccccc1,CSCC(=O)[N-]c1ccccc1,15.021
phenyl,O=C(Cc1ccccc1)Nc1ccccc1,O=C(Cc1ccccc1)[N-]c1ccccc1,15.022
benzyl,O=C(CCc1ccccc1)Nc1ccccc1,O=C(CCc1ccccc1)[N-]c1ccccc1,15.028
tert-butyl,CC(C)(C)CC(=O)Nc1ccccc1,CC(C)(C)CC(=O)[N-]c1ccccc1,15.050
amino,NCC(=O)Nc1ccccc1,NCC(=O)[N-]c1ccccc1,15.062
aminomethyl,NCCC(=O)Nc1ccccc1,NCCC(=O)[N-]c1ccccc1,15.068
isopropyl,CC(C)CC(=O)Nc1ccccc1,CC(C)CC(=O)[N-]c1ccccc1,15.070
methoxy,COCC(=O)Nc1ccccc1,COCC(=O)[N-]c1ccccc1,15.108
dimethylamino,CN(C)CC(=O)Nc1ccccc1,CN(C)CC(=O)[N-]c1ccccc1,15.204